Electron affinities of radicals (calculated, gas phase, 298.15 K, ±2 kJ/mol)

radical: anion | electron affinity (kJ/mol)
[CH2]C(=O)OCCc1cccc(OC(C)=O)c1: [CH2-]C(=O)OCCc1cccc(OC(C)=O)c1 | 206
[CH2]C(=O)Oc1cccc(CCOC(C)=O)c1: [CH2-]C(=O)Oc1cccc(CCOC(C)=O)c1 | 219
N#C[CH]C(N)CCc1ccccc1: N#C[CH-]C(N)CCc1ccccc1 | 161
N#CCC([NH])CCc1ccccc1: N#CCC([NH-])CCc1ccccc1 | 159
CCC(=C[CH]C(C)=O)C1CC1: CCC(=C[CH-]C(C)=O)C1CC1 | 165
[CH2]C(=O)CC=C(CC)C1CC1: [CH2-]C(=O)CC=C(CC)C1CC1 | 194
COC(=O)[CH]C(=S)C=O: COC(=O)[CH-]C(=S)C=O | 314